# Computed conformers of C[S@@](=O)/C=C/C=C/C=C\S (gas phase, atoms numbered as in the SMILES, hydrogens last, ±0.4 kJ/mol)

conformer,shape,energy above the lowest (kJ/mol)
1,C1-S2-C4-C5 -118°; C4-C5-C6-C7 -179°; C6-C7-C8-C9 180°; C8-C9-S10-H20 175°,0.0
2,C1-S2-C4-C5 -118°; C4-C5-C6-C7 -178°; C6-C7-C8-C9 180°; C8-C9-S10-H20 -3°,1.8
3,C1-S2-C4-C5 120°; C4-C5-C6-C7 179°; C6-C7-C8-C9 179°; C8-C9-S10-H20 -4°,8.7
4,C1-S2-C4-C5 -119°; C4-C5-C6-C7 19°; C6-C7-C8-C9 179°; C8-C9-S10-H20 -179°,11.6
5,C1-S2-C4-C5 -118°; C4-C5-C6-C7 -24°; C6-C7-C8-C9 178°; C8-C9-S10-H20 171°,11.8